**Tautomeric equilibria, calculated (gas phase, 298.15 K, ±0.03 eV)**

{"tautomer_a": "Oc1nc2ccc(-c3ccccc3)cc2[nH]1", "tautomer_b": "Oc1nc2cc(-c3ccccc3)ccc2[nH]1", "delta_h_a_to_b_ev": 0.004, "delta_g_a_to_b_ev": 0.003, "b_at_equilibrium": 47}
{"tautomer_a": "Oc1nc2ccc(-c3ccccc3)cc2[nH]1", "tautomer_b": "O=c1[nH]c2ccc(-c3ccccc3)cc2[nH]1", "delta_h_a_to_b_ev": -0.493, "delta_g_a_to_b_ev": -0.501, "b_at_equilibrium": ">99"}
{"tautomer_a": "CC(CC=O)CCc1ccccc1", "tautomer_b": "CC(C=CO)CCc1ccccc1", "delta_h_a_to_b_ev": 0.322, "delta_g_a_to_b_ev": 0.349, "b_at_equilibrium": "<1"}
{"tautomer_a": "NC(=O)N1CCN(c2ccccc2)CC1", "tautomer_b": "N=C(O)N1CCN(c2ccccc2)CC1", "delta_h_a_to_b_ev": 0.671, "delta_g_a_to_b_ev": 0.672, "b_at_equilibrium": "<1"}